# Vibrations (calculated, isolated molecules, harmonic)

## CC(=O)C/C=N/OC(=O)CP(C)C, C8H14NO3P

Harmonic vibrations (cm^-1): 14, 25, 32, 44, 69, 100, 112, 123, 166, 192, 213, 217, 237, 259, 298, 319, 351, 359, 428, 466, 538, 584, 618, 679, 711, 727, 782, 789, 818, 840, 850, 915, 923, 946, 955, 959, 974, 987, 1051, 1106, 1142, 1192, 1206, 1234, 1269, 1323, 1328, 1338, 1379, 1403, 1450, 1455, 1462, 1469, 1474, 1480, 1482, 1486, 1696, 1777, 1823, 3030, 3034, 3035, 3046, 3080, 3100, 3117, 3117, 3124, 3130, 3131, 3144, 3151, 3167
Zero-point energy: 563 kJ/mol
Entropy at 298.15 K (vibrations below 60 cm^-1 counted as 60): 542.3 J/(mol K)
Rotational constants (GHz): 1.468, 0.267, 0.248

## CC(=O)C/C=N\OC(=O)CP(C)C, C8H14NO3P

Harmonic vibrations (cm^-1): 24, 36, 49, 54, 78, 138, 148, 162, 172, 176, 216, 228, 236, 255, 314, 336, 367, 479, 483, 488, 529, 575, 630, 687, 713, 727, 778, 790, 799, 841, 850, 900, 924, 934, 938, 972, 976, 988, 1027, 1078, 1132, 1190, 1212, 1248, 1275, 1323, 1336, 1338, 1342, 1398, 1452, 1462, 1465, 1468, 1474, 1479, 1480, 1486, 1684, 1780, 1807, 3032, 3035, 3040, 3063, 3091, 3112, 3117, 3117, 3123, 3128, 3139, 3165, 3172, 3200
Zero-point energy: 565 kJ/mol
Entropy at 298.15 K (vibrations below 60 cm^-1 counted as 60): 527.8 J/(mol K)
Rotational constants (GHz): 1.127, 0.429, 0.426

## C[Si](C)(C)C/C=N/O, C5H13NOSi

Harmonic vibrations (cm^-1): 34, 60, 132, 140, 157, 164, 174, 185, 216, 226, 237, 323, 358, 381, 554, 612, 675, 677, 700, 709, 718, 774, 816, 865, 871, 881, 953, 965, 1061, 1183, 1201, 1286, 1290, 1291, 1298, 1424, 1454, 1457, 1459, 1461, 1470, 1472, 1477, 1695, 3027, 3027, 3029, 3032, 3092, 3108, 3109, 3111, 3112, 3112, 3113, 3116, 3849
Zero-point energy: 457 kJ/mol
Entropy at 298.15 K (vibrations below 60 cm^-1 counted as 60): 450.5 J/(mol K)
Rotational constants (GHz): 2.859, 0.818, 0.817

## O=[N+]([O-])c1ccc([C@H]2O[C@@H]2c2ccncc2)cc1, C13H10N2O3

Harmonic vibrations (cm^-1): 31, 36, 44, 57, 76, 129, 148, 195, 257, 261, 351, 362, 384, 397, 418, 486, 509, 532, 546, 622, 636, 675, 681, 703, 754, 763, 808, 835, 851, 855, 874, 882, 890, 905, 926, 984, 988, 1003, 1006, 1008, 1034, 1087, 1102, 1115, 1119, 1128, 1133, 1193, 1206, 1236, 1245, 1262, 1279, 1318, 1341, 1351, 1376, 1386, 1429, 1445, 1480, 1533, 1538, 1587, 1614, 1650, 1653, 1656, 3128, 3134, 3174, 3177, 3187, 3192, 3203, 3205, 3236, 3236
Zero-point energy: 552 kJ/mol
Entropy at 298.15 K (vibrations below 60 cm^-1 counted as 60): 508.7 J/(mol K)
Rotational constants (GHz): 1.584, 0.146, 0.144

## COC(=O)Cc1cnsn1, C5H6N2O2S

Harmonic vibrations (cm^-1): 25, 33, 100, 148, 172, 256, 288, 319, 371, 529, 571, 654, 670, 727, 770, 813, 848, 888, 921, 953, 1009, 1040, 1186, 1188, 1215, 1234, 1251, 1341, 1392, 1400, 1459, 1481, 1498, 1508, 1544, 1799, 3054, 3069, 3136, 3153, 3186, 3236
Zero-point energy: 302 kJ/mol
Entropy at 298.15 K (vibrations below 60 cm^-1 counted as 60): 409.0 J/(mol K)
Rotational constants (GHz): 4.040, 0.544, 0.507

## C1CC[C@H]2SCC[C@H]2NC1, C8H15NS

Harmonic vibrations (cm^-1): 63, 138, 205, 244, 244, 280, 317, 375, 403, 474, 509, 514, 590, 705, 709, 771, 791, 832, 861, 882, 898, 959, 981, 984, 1025, 1035, 1066, 1099, 1117, 1121, 1149, 1176, 1207, 1226, 1238, 1265, 1273, 1297, 1312, 1334, 1347, 1355, 1379, 1388, 1393, 1396, 1405, 1480, 1485, 1490, 1495, 1502, 1506, 1518, 3008, 3013, 3016, 3025, 3028, 3033, 3054, 3059, 3066, 3068, 3074, 3079, 3102, 3127, 3523
Zero-point energy: 593 kJ/mol
Entropy at 298.15 K (vibrations below 60 cm^-1 counted as 60): 393.9 J/(mol K)
Rotational constants (GHz): 2.113, 0.877, 0.682